Computed acidities (gas phase, 298.15 K, from a machine-learned potential, ±0.6 kcal/mol):

COC(=O)c1ccc2ccc(N)nc2c1:

ion formed	atom	deprotonation enthalpy (kcal/mol)
COC(=O)c1ccc2ccc([NH-])nc2c1	N	350.7

O=CCC=CC(=O)CCc1ccccc1:

ion formed	atom	deprotonation enthalpy (kcal/mol)
O=C[CH-]C=CC(=O)CCc1ccccc1	C	331.2
O=CCC=CC(=O)[CH-]Cc1ccccc1	C	349.2

COC1CCC(S(C)(=O)=O)C(C)C1:

ion formed	atom	deprotonation enthalpy (kcal/mol)
[CH2-]S(=O)(=O)C1CCC(OC)CC1C	C	364.2
COC1CC[C-](S(C)(=O)=O)C(C)C1	C	367.6

O=[N+]([O-])c1ccnc(O)c1:

ion formed	atom	deprotonation enthalpy (kcal/mol)
O=[N+]([O-])c1ccnc([O-])c1	O	333.5